# Calculated reaction enthalpies from bond strengths (isolated molecules, 298.15 K, bond dissociation enthalpies in kJ/mol, machine-learned potential, ±1.8 kJ/mol)

CN=CCCOC + [H][H] -> CO + CCC=NC; broken O-C in CN=CCCOC 362.6, H-H in [H][H] 435.4; formed O-H in CO 438.1, C-H in CCC=NC 426.2; ΔH 798.0 - 864.3 = -66.3 kJ/mol